Conformers of O=C(c1ccccc1)[C@@H]1CC[C@@H](F)[C@H]1[C@H](O)C1CCCCC1, calculated (isolated molecules, atoms numbered as in the SMILES, hydrogens last, machine-learned potential, ±0.4 kJ/mol)

conformer,shape,energy above the lowest (kJ/mol)
1,O1-C2-C3-C4 178°; O1-C2-C9-C10 105°; C12-C14-C15-O16 71°; C14-C15-O16-H36 -59°; C14-C15-C17-C18 -54°; C15 on C17 axial,0.0
2,O1-C2-C3-C4 170°; O1-C2-C9-C10 111°; C12-C14-C15-O16 -146°; C14-C15-O16-H36 -37°; C14-C15-C17-C18 84°; C15 on C17 equatorial; hydrogen bond O16-H···O1 1.99 Å,7.9
3,O1-C2-C3-C4 10°; O1-C2-C9-C10 21°; C12-C14-C15-O16 -65°; C14-C15-O16-H36 49°; C14-C15-C17-C18 65°; C15 on C17 equatorial,9.2
4,O1-C2-C3-C4 176°; O1-C2-C9-C10 108°; C12-C14-C15-O16 77°; C14-C15-O16-H36 171°; C14-C15-C17-C18 -58°; C15 on C17 equatorial,10.2
5,O1-C2-C3-C4 177°; O1-C2-C9-C10 106°; C12-C14-C15-O16 78°; C14-C15-O16-H36 170°; C14-C15-C17-C18 180°; C15 on C17 equatorial,10.5